Calculated positions (Å), relaxed positions (Å), forces (eV/Å, ±0.009) and work on the way back, half of force times distance (eV), a distorted molecule. Atoms in the order of the SMILES, hydrogens last

C=C/C=C(\S)C(=O)COC

C1: at (2.147, 2.135, 1.567); relaxed (2.260, 2.081, 1.645); force (3.374, 0.393, 7.261); work (0.463)
C2: at (1.783, 1.761, 0.407); relaxed (1.809, 1.776, 0.419); force (1.360, 0.764, -4.677); work (-0.005)
C3: at (0.653, 1.078, 0.174); relaxed (0.607, 1.002, 0.208); force (-7.953, -6.575, -0.013); work (0.433)
C4: at (0.074, 0.605, -1.067); relaxed (0.123, 0.644, -1.004); force (5.077, 3.373, 3.586); work (0.303)
S5: at (0.970, 0.952, -2.524); relaxed (0.941, 1.059, -2.501); force (-0.146, -0.023, -0.161); work (-0.001)
C6: at (-1.162, -0.043, -1.139); relaxed (-1.154, -0.103, -1.133); force (3.986, 0.253, 8.955); work (0.035)
O7: at (-1.671, -0.254, -2.097); relaxed (-1.658, -0.317, -2.220); force (-5.972, -1.971, -12.937); work (0.819)
C8: at (-1.915, -0.556, -0.022); relaxed (-1.883, -0.583, 0.124); force (5.547, 3.376, 8.397); work (0.656)
O9: at (-1.111, -1.426, 1.125); relaxed (-1.089, -1.329, 1.013); force (-1.255, 4.189, -1.050); work (0.248)
C10: at (-0.698, -2.593, 0.503); relaxed (-0.648, -2.542, 0.432); force (4.727, 3.134, 0.167); work (0.192)
H11: at (3.126, 2.582, 1.839); relaxed (3.158, 2.663, 1.786); force (-0.678, 0.229, -1.034); work (0.026)
H12: at (1.800, 1.719, 2.594); relaxed (1.733, 1.748, 2.530); force (-0.550, 0.673, -2.200); work (0.099)
H13: at (2.297, 1.995, -0.553); relaxed (2.354, 2.119, -0.452); force (0.169, 0.386, 1.076); work (0.083)
H14: at (-0.021, 0.444, 1.137); relaxed (0.073, 0.674, 1.089); force (2.275, 2.433, -2.596); work (0.449)
H15: at (-0.067, 0.604, -3.273); relaxed (-0.053, 0.579, -3.263); force (-0.210, -0.069, -0.510); work (-0.003)
H16: at (-2.264, 0.277, 0.630); relaxed (-2.249, 0.281, 0.678); force (-0.001, -0.559, -0.534); work (-0.014)
H17: at (-2.614, -1.165, -0.206); relaxed (-2.736, -1.167, -0.230); force (-5.269, -4.315, -2.230); work (0.352)
H18: at (-1.580, -2.926, 0.252); relaxed (-1.498, -3.145, 0.102); force (-3.759, -3.533, -2.272); work (0.403)
H19: at (-0.159, -3.098, 1.265); relaxed (-0.097, -3.078, 1.198); force (0.246, -1.104, 0.371); work (-0.016)
H20: at (0.040, -2.288, -0.308); relaxed (0.010, -2.361, -0.422); force (-0.968, -1.055, 0.402); work (0.030)

Sum of the work: 4.553 eV. Energy above the relaxed shape: 4.654 eV